Computed heats of reaction (gas phase, 298.15 K, ±0.8 kcal/mol)

reaction,ΔH (kcal/mol),Gibbs energy of reaction (kcal/mol)
CC(C)(C)c1oc(C(=O)O)cc1CN + C (methane) -> CC(C)C (isobutane) + Cc1oc(C(=O)O)cc1CN,2.5,-0.3
CC(C)(C)c1oc(C(=O)O)cc1CN + CN (methylamine) -> CNC(=O)c1cc(CN)c(C(C)(C)C)o1 + O (water),-9.5,-8.8